# Electron affinities of radicals, computed (isolated molecules, 298.15 K, machine-learned potential, ±2 kJ/mol)

radical: anion | electron affinity (kJ/mol)
- CNC(=O)[C](N)C(C)(C)C: CNC(=O)[C-](N)C(C)(C)C | 92
- CNC(=O)C([NH])C(C)(C)C: CNC(=O)C([NH-])C(C)(C)C | 158
- CC(C)CNC(=O)NC[NH]: CC(C)CNC(=O)NC[NH-] | 171
- C#CN1CCC(C(C)C)[CH]C1=O: C#CN1CCC(C(C)C)[CH-]C1=O | 177
- CC(C)c1cccnc1[NH]: CC(C)c1cccnc1[NH-] | 197
- [O]Cc1cc(Cl)ccn1: [O-]Cc1cc(Cl)ccn1 | 230
- [O]CCCC(Cl)Cl: [O-]CCCC(Cl)Cl | 234
- CC(C)CNC(=O)[N]CN: CC(C)CNC(=O)[N-]CN | 248
- CC(C)C[N]C(=O)NCN: CC(C)C[N-]C(=O)NCN | 249
- [O]CCN(C=O)CC(F)(F)F: O=CN(CC[O-])CC(F)(F)F | 261
- [C]#CN1CCC(C(C)C)CC1=O: [C-]#CN1CCC(C(C)C)CC1=O | 261
- C[N]C(=O)C(N)C(C)(C)C: C[N-]C(=O)C(N)C(C)(C)C | 275